## Calculated conformers (gas phase, atoms numbered as in the SMILES, hydrogens last, ±0.4 kJ/mol)

### C#CC/C=C/C=C/C1CC1

conformer	shape	ΔE (kJ/mol)
1	C2-C3-C4-C5 0°; C4-C5-C6-C7 -180°; C6-C7-C8-C9 -18°	0.0
2	C2-C3-C4-C5 -124°; C4-C5-C6-C7 179°; C6-C7-C8-C9 -19°	2.2
3	C2-C3-C4-C5 -121°; C4-C5-C6-C7 -178°; C6-C7-C8-C9 22°	2.4
4	C2-C3-C4-C5 -122°; C4-C5-C6-C7 -179°; C6-C7-C8-C9 -35°	4.1
5	C2-C3-C4-C5 3°; C4-C5-C6-C7 -33°; C6-C7-C8-C9 -47°	14.9

### C#CC/C=C/C=C\C1CC1

conformer	shape	ΔE (kJ/mol)
1	C2-C3-C4-C5 -1°; C4-C5-C6-C7 -179°; C6-C7-C8-C9 -145°	0.0
2	C2-C3-C4-C5 -124°; C4-C5-C6-C7 180°; C6-C7-C8-C9 126°	2.0
3	C2-C3-C4-C5 -123°; C4-C5-C6-C7 -178°; C6-C7-C8-C9 -76°	2.7
4	C2-C3-C4-C5 0°; C4-C5-C6-C7 180°; C6-C7-C8-C9 36°	3.9
5	C2-C3-C4-C5 122°; C4-C5-C6-C7 179°; C6-C7-C8-C9 36°	8.0

### C#CC/C=C\C=C\C1CC1

conformer	shape	ΔE (kJ/mol)
1	C2-C3-C4-C5 -119°; C4-C5-C6-C7 179°; C6-C7-C8-C9 144°	0.0
2	C2-C3-C4-C5 127°; C4-C5-C6-C7 179°; C6-C7-C8-C9 -19°	5.1
3	C2-C3-C4-C5 118°; C4-C5-C6-C7 -180°; C6-C7-C8-C9 -88°	5.2
4	C2-C3-C4-C5 118°; C4-C5-C6-C7 -180°; C6-C7-C8-C9 -43°	6.8